# Bond dissociation enthalpy by substituent (calculated, gas phase, 298.15 K, ±1.8 kJ/mol)

substituent	molecule	product	bond dissociation enthalpy (kJ/mol)
trimethylsilyl	CN(C)c1ccc([Si](C)(C)C)cc1	CN(C)c1c[c]c([Si](C)(C)C)cc1 + [H]	462
dimethylamino	CN(C)c1ccc(N(C)C)cc1	CN(C)c1[c]cc(N(C)C)cc1 + [H]	463
cyclopropyl	CN(C)c1ccc(C2CC2)cc1	CN(C)c1c[c]c(C2CC2)cc1 + [H]	467
hydroxymethyl	CN(C)c1ccc(CO)cc1	CN(C)c1c[c]c(CO)cc1 + [H]	470
acetamido	CC(=O)Nc1ccc(N(C)C)cc1	CC(=O)Nc1[c]cc(N(C)C)cc1 + [H]	471
mercapto	CN(C)c1ccc(S)cc1	CN(C)c1c[c]c(S)cc1 + [H]	472
nitroamino	CN(C)c1ccc(N[N+](=O)[O-])cc1	CN(C)c1c[c]c(N[N+](=O)[O-])cc1 + [H]	474
propynyl	CC#Cc1ccc(N(C)C)cc1	CC#Cc1[c]cc(N(C)C)cc1 + [H]	474
bromo	CN(C)c1ccc(Br)cc1	CN(C)c1c[c]c(Br)cc1 + [H]	475
methylsulfonyloxy	CN(C)c1ccc(OS(C)(=O)=O)cc1	CN(C)c1c[c]c(OS(C)(=O)=O)cc1 + [H]	477
nitrooxy	CN(C)c1ccc(O[N+](=O)[O-])cc1	CN(C)c1c[c]c(O[N+](=O)[O-])cc1 + [H]	479
nitro	CN(C)c1ccc([N+](=O)[O-])cc1	CN(C)c1c[c]c([N+](=O)[O-])cc1 + [H]	481

substituent	molecule	product	bond dissociation enthalpy (kJ/mol)
isopropenyl	C=C(C)CCC=O	[CH2]C(=C)C + [CH2]C=O	292
ethynyl	C#CCCC=O	C#C[CH2] + [CH2]C=O	301
cyano	N#CCCC=O	[CH2]C#N + [CH2]C=O	318
acetyl	CC(=O)CCC=O	[CH2]C(C)=O + [CH2]C=O	330
trimethylsilyl	C[Si](C)(C)CCC=O	[CH2][Si](C)(C)C + [CH2]C=O	336
carboxy	O=CCCC(=O)O	[CH2]C=O + [CH2]C(=O)O	336
phenoxy	O=CCCOc1ccccc1	[CH2]C=O + [CH2]Oc1ccccc1	339
carbamoyl	NC(=O)CCC=O	[CH2]C(N)=O + [CH2]C=O	339
oxiranyl	O=CCCC1CO1	[CH2]C=O + [CH2]C1CO1	340
cyclobutyl	O=CCCC1CCC1	[CH2]C=O + [CH2]C1CCC1	343
isopropyl	CC(C)CCC=O	[CH2]C(C)C + [CH2]C=O	345
methoxymethyl	COCCCC=O	[CH2]COC + [CH2]C=O	353

substituent	molecule	product	bond dissociation enthalpy (kJ/mol)
methylthio	CS[SiH2]C[SiH3]	CS[SiH2][CH][SiH3] + [H]	413
mercapto	[SiH3]C[SiH2]S	[SiH3][CH][SiH2]S + [H]	414
H	[SiH3]C[SiH3]	[SiH3][CH][SiH3] + [H]	414
methoxy	CO[SiH2]C[SiH3]	CO[SiH2][CH][SiH3] + [H]	415
2-hydroxyethyl	OCC[SiH2]C[SiH3]	OCC[SiH2][CH][SiH3] + [H]	415
allyl	C=CC[SiH2]C[SiH3]	C=CC[SiH2][CH][SiH3] + [H]	416